# Calculated isomers (isolated molecules, 298.15 K)

## C10H17NO2 (±1 kJ/mol)

isomer,relative enthalpy (kJ/mol)
CC(C)[C@H]1C(=O)NC(=O)[C@@H]1C(C)C,0
CC(C)[C@@H]1C(=O)NC(=O)[C@@H]1C(C)C,16

## C12H19BN4O5S2 (±4 kJ/mol)

isomer,relative enthalpy (kJ/mol)
CC(C)OB(OC(=O)O)[C@H]1CCCN(/C=N/O)[C@H]1Sc1ncns1,0
C=Cc1ncc(S[C@H]2CCN(B(O)O)[C@H]([C@@H]([C@H](C)O)[N+](=O)[O-])S2)[nH]1,103

## C18H30N4O2 (±1.4 kJ/mol)

isomer,relative enthalpy (kJ/mol)
C[C@H](C[N+](=O)[O-])[C@]1(C#C[C@H]2CNCC[C@H]3CCC[C@@H]32)CN[C@@H](N)C1,0
C[C@H](C[N+](=O)[O-])[C@]1(C#C[C@H]2CNCC[C@H]3CCC[C@H]32)CN[C@H](N)C1,4
C[C@H](C[N+](=O)[O-])[C@]1(C#C[C@H]2CNCC[C@@H]3CCC[C@H]32)CN[C@@H](N)C1,4
C[C@H](C[N+](=O)[O-])[C@]1(C#C[C@@H]2CNCC[C@H]3CCC[C@H]32)CN[C@H](N)C1,10

## C6H6F4O3 (±1 kJ/mol)

isomer,relative enthalpy (kJ/mol)
O=C(/C=C/OC(F)(F)F)OCCF,0
O=C(/C=C\OC(F)(F)F)OCCF,13

## C15H26S (±1.1 kJ/mol)

isomer,relative enthalpy (kJ/mol)
C1CC[C@H]2CCSC[C@@H]3CCCC[C@]23CC1,0
C1CC[C@H]2CCSC[C@H]3CCCC[C@]23CC1,0
C1CC[C@H]2CCSC[C@@H]3CCCC[C@@]23CC1,1
C1CC[C@H]2CCSC[C@H]3CCCC[C@@]23CC1,12

## C15H24BN2O4PS (±1.4 kJ/mol)

isomer,relative enthalpy (kJ/mol)
CP(C)[C@](O)(c1ccccc1)[C@]1(B(O)O)[C@H](NN)CCS[C@@H]1C=O,0
CP(C)[C@](O)(c1ccccc1)[C@]1(B(O)O)[C@@H](C=O)SCC[C@@H]1NN,4
CP(C)[C@](O)(c1ccccc1)[C@]1(B(O)O)[C@H](NN)CCS[C@H]1C=O,21

## C8H16BrN3O3S (±1.1 kJ/mol)

isomer,relative enthalpy (kJ/mol)
NS(=O)(=O)CO[C@H]1N[C@H]2CCCN[C@@H]2[C@H]1Br,0
NS(=O)(=O)CO[C@H]1N[C@H]2CCCN[C@@H]2[C@@H]1Br,3
NS(=O)(=O)CO[C@H]1N[C@H]2CCCN[C@H]2[C@@H]1Br,4
NS(=O)(=O)CO[C@H]1N[C@H]2CCCN[C@H]2[C@H]1Br,6

## C17H21N5S2 (±1.4 kJ/mol)

isomer,relative enthalpy (kJ/mol)
CSc1cc2c(nc(C#C[C@H]3CCC[C@@H]4NCN[C@H]34)n2C)c(S)n1,0
CSc1cc2c(nc(C#C[C@H]3CCC[C@H]4NCN[C@@H]34)n2C)c(S)n1,1
CSc1cc2c(nc(C#C[C@H]3CCC[C@@H]4NCN[C@@H]34)n2C)c(S)n1,4
CSc1cc2c(nc(C#C[C@H]3CCC[C@H]4NCN[C@H]34)n2C)c(S)n1,6